Calculated bonds broken and formed (gas phase, 298.15 K, bond dissociation enthalpies in kJ/mol, machine-learned potential, ±1.8 kJ/mol)

NCC#CCCl + C -> CC(Cl)C#CCN + [H][H]
Broken: C-H in NCC#CCCl 364, C-H in C 438
Formed: C-C in CC(Cl)C#CCN 327, H-H in [H][H] 435
ΔH = 802 - 762 = 40 kJ/mol